Enthalpies of homolysis of O=S(=O)(NCC(F)(F)F)c1cccc(O)c1 (calculated, gas phase, 298.15 K, ±0.6 kcal/mol)

bond  radicals formed                           enthalpy of homolysis (kcal/mol)
N-S   O=[S](=O)c1cccc(O)c1 + [NH]CC(F)(F)F      73.6
C-N   [NH]S(=O)(=O)c1cccc(O)c1 + [CH2]C(F)(F)F  91.6
C-C   [CH2]NS(=O)(=O)c1cccc(O)c1 + F[C](F)F     93.4
C-F   O=S(=O)(NC[C](F)F)c1cccc(O)c1 + [F]       126.8
C-S   O=[S](=O)NCC(F)(F)F + Oc1c[c]ccc1         85.2
C-O   O=S(=O)(NCC(F)(F)F)c1c[c]ccc1 + [OH]      112.1
N-H   O=S(=O)([N]CC(F)(F)F)c1cccc(O)c1 + [H]    101.9
C-H   O=S(=O)(N[CH]C(F)(F)F)c1cccc(O)c1 + [H]   95.5
C-H   O=S(=O)(NCC(F)(F)F)c1[c]ccc(O)c1 + [H]    115.2
C-H   O=S(=O)(NCC(F)(F)F)c1c[c]cc(O)c1 + [H]    113.3
C-H   O=S(=O)(NCC(F)(F)F)c1cc[c]c(O)c1 + [H]    114.1
O-H   [O]c1cccc(S(=O)(=O)NCC(F)(F)F)c1 + [H]    89.8
C-H   O=S(=O)(NCC(F)(F)F)c1[c]c(O)ccc1 + [H]    115.4